## Calculated heats of reaction (gas phase, 298.15 K, from a machine-learned potential, ±0.03 eV)

| reaction | type | heat of reaction (eV) |
| --- | --- | --- |
| CC(CCC(C)(C)C)[N+](=O)[O-] + chlorine, ClCl = CC(C)(C)CCC(CCl)[N+](=O)[O-] + hydrogen chloride, Cl | chlorination of a saturated carbon | -1.127 |
| CC(CCC(C)(C)C)[N+](=O)[O-] + 3 hydrogen, [H][H] = CC(N)CCC(C)(C)C + 2 water, O | reduction of the nitro group with hydrogen | -4.388 |
| CC(CCC(C)(C)C)[N+](=O)[O-] + methane, C = isobutane, CC(C)C + CCCC(C)[N+](=O)[O-] | exchange of groups with methane | 0.193 |
| CC(CCC(C)(C)C)[N+](=O)[O-] + methane, C = CC(C)[N+](=O)[O-] + CCC(C)(C)C | exchange of groups with methane | 0.154 |